## Calculated conformers of O=C([SiH3])/C=C\[C@@H](O)c1cccs1 (isolated molecules, atoms numbered as in the SMILES, hydrogens last, ±0.1 kcal/mol)

conformer: shape, energy above the lowest (kcal/mol)
- 1: O1-C2-C4-C5 -24°; C4-C5-C6-O7 76°; C5-C6-O7-H19 -69°; C5-C6-C8-C9 97°; hydrogen bond O7-H···O1 2.02 Å, 0.00
- 2: O1-C2-C4-C5 12°; C4-C5-C6-O7 148°; C5-C6-O7-H19 174°; C5-C6-C8-C9 102°, 0.05
- 3: O1-C2-C4-C5 -25°; C4-C5-C6-O7 75°; C5-C6-O7-H19 -71°; C5-C6-C8-C9 -119°; hydrogen bond O7-H···O1 2.00 Å, 0.10
- 4: O1-C2-C4-C5 15°; C4-C5-C6-O7 147°; C5-C6-O7-H19 175°; C5-C6-C8-C9 -89°, 0.50